Calculated bond dissociation enthalpy by substituent (gas phase, 298.15 K, machine-learned potential, ±0.02 eV):

| substituent | molecule | product | bond dissociation enthalpy (eV) |
| --- | --- | --- | --- |
| hydroxy | COCCC(=O)O | COC[CH]C(=O)O + [H] | 4.130 |
| H | COCCC=O | COC[CH]C=O + [H] | 3.982 |
| chloro | COCCC(=O)Cl | COC[CH]C(=O)Cl + [H] | 4.080 |
| 4-cyanophenyl | COCCC(=O)c1ccc(C#N)cc1 | COC[CH]C(=O)c1ccc(C#N)cc1 + [H] | 4.014 |
| acetoxy | COCCC(=O)OC(C)=O | COC[CH]C(=O)OC(C)=O + [H] | 4.113 |
| amino | COCCC(N)=O | COC[CH]C(N)=O + [H] | 4.211 |
| fluoro | COCCC(=O)F | COC[CH]C(=O)F + [H] | 4.125 |
| ethynyl | C#CC(=O)CCOC | C#CC(=O)[CH]COC + [H] | 3.999 |
| trifluoromethyl | COCCC(=O)C(F)(F)F | COC[CH]C(=O)C(F)(F)F + [H] | 3.994 |
| dimethylamino | COCCC(=O)N(C)C | COC[CH]C(=O)N(C)C + [H] | 4.149 |

| substituent | molecule | product | bond dissociation enthalpy (eV) |
| --- | --- | --- | --- |
| H | CNS(=O)(=O)c1cccc(C)c1 | CN[S](=O)=O + Cc1c[c]ccc1 | 3.694 |
| chloro | Cc1cccc(S(=O)(=O)NCCl)c1 | Cc1c[c]ccc1 + O=[S](=O)NCCl | 3.734 |
| methylthio | CSCNS(=O)(=O)c1cccc(C)c1 | CSCN[S](=O)=O + Cc1c[c]ccc1 | 3.713 |
| acetamido | CC(=O)NCNS(=O)(=O)c1cccc(C)c1 | CC(=O)NCN[S](=O)=O + Cc1c[c]ccc1 | 3.704 |
| phenyl | Cc1cccc(S(=O)(=O)NCc2ccccc2)c1 | Cc1c[c]ccc1 + O=[S](=O)NCc1ccccc1 | 3.747 |
| dimethylamino | Cc1cccc(S(=O)(=O)NCN(C)C)c1 | Cc1c[c]ccc1 + CN(C)CN[S](=O)=O | 3.686 |
| bromo | Cc1cccc(S(=O)(=O)NCBr)c1 | Cc1c[c]ccc1 + O=[S](=O)NCBr | 3.745 |
| cyano | Cc1cccc(S(=O)(=O)NCC#N)c1 | Cc1c[c]ccc1 + N#CCN[S](=O)=O | 3.785 |
| ethynyl | C#CCNS(=O)(=O)c1cccc(C)c1 | C#CCN[S](=O)=O + Cc1c[c]ccc1 | 3.712 |
| methoxy | COCNS(=O)(=O)c1cccc(C)c1 | COCN[S](=O)=O + Cc1c[c]ccc1 | 3.721 |
| acetyl | CC(=O)CNS(=O)(=O)c1cccc(C)c1 | CC(=O)CN[S](=O)=O + Cc1c[c]ccc1 | 3.734 |
| acetoxy | CC(=O)OCNS(=O)(=O)c1cccc(C)c1 | CC(=O)OCN[S](=O)=O + Cc1c[c]ccc1 | 3.789 |
| tert-butyl | Cc1cccc(S(=O)(=O)NCC(C)(C)C)c1 | Cc1c[c]ccc1 + CC(C)(C)CN[S](=O)=O | 3.697 |
| carbamoyl | Cc1cccc(S(=O)(=O)NCC(N)=O)c1 | Cc1c[c]ccc1 + NC(=O)CN[S](=O)=O | 3.719 |
| methylsulfonyl | Cc1cccc(S(=O)(=O)NCS(C)(=O)=O)c1 | Cc1c[c]ccc1 + CS(=O)(=O)CN[S](=O)=O | 3.776 |
| hydroxy | Cc1cccc(S(=O)(=O)NCO)c1 | Cc1c[c]ccc1 + O=[S](=O)NCO | 3.785 |
| formyl | Cc1cccc(S(=O)(=O)NCC=O)c1 | Cc1c[c]ccc1 + O=CCN[S](=O)=O | 3.723 |
| methoxycarbonyl | COC(=O)CNS(=O)(=O)c1cccc(C)c1 | COC(=O)CN[S](=O)=O + Cc1c[c]ccc1 | 3.748 |
| isopropyl | Cc1cccc(S(=O)(=O)NCC(C)C)c1 | Cc1c[c]ccc1 + CC(C)CN[S](=O)=O | 3.679 |
| amino | Cc1cccc(S(=O)(=O)NCN)c1 | Cc1c[c]ccc1 + NCN[S](=O)=O | 3.682 |
| methyl | CCNS(=O)(=O)c1cccc(C)c1 | CCN[S](=O)=O + Cc1c[c]ccc1 | 3.684 |
| mercapto | Cc1cccc(S(=O)(=O)NCS)c1 | Cc1c[c]ccc1 + O=[S](=O)NCS | 3.743 |
| hydroxymethyl | Cc1cccc(S(=O)(=O)NCCO)c1 | Cc1c[c]ccc1 + O=[S](=O)NCCO | 3.712 |
| fluoro | Cc1cccc(S(=O)(=O)NCF)c1 | Cc1c[c]ccc1 + O=[S](=O)NCF | 3.734 |
| nitro | Cc1cccc(S(=O)(=O)NC[N+](=O)[O-])c1 | Cc1c[c]ccc1 + O=[N+]([O-])CN[S](=O)=O | 3.807 |
| cyclopropyl | Cc1cccc(S(=O)(=O)NCC2CC2)c1 | Cc1c[c]ccc1 + O=[S](=O)NCC1CC1 | 3.700 |
| trifluoromethyl | Cc1cccc(S(=O)(=O)NCC(F)(F)F)c1 | Cc1c[c]ccc1 + O=[S](=O)NCC(F)(F)F | 3.706 |
| vinyl | C=CCNS(=O)(=O)c1cccc(C)c1 | C=CCN[S](=O)=O + Cc1c[c]ccc1 | 3.704 |
| ethyl | CCCNS(=O)(=O)c1cccc(C)c1 | CCCN[S](=O)=O + Cc1c[c]ccc1 | 3.699 |
| aminomethyl | Cc1cccc(S(=O)(=O)NCCN)c1 | Cc1c[c]ccc1 + NCCN[S](=O)=O | 3.688 |
| carboxy | Cc1cccc(S(=O)(=O)NCC(=O)O)c1 | Cc1c[c]ccc1 + O=C(O)CN[S](=O)=O | 3.726 |

| substituent | molecule | product | bond dissociation enthalpy (eV) |
| --- | --- | --- | --- |
| allyl | C=CCC(c1ccccc1)c1ccco1 | C=CCC(c1c[c]ccc1)c1ccco1 + [H] | 4.876 |
| difluoromethyl | FC(F)C(c1ccccc1)c1ccco1 | FC(F)C(c1c[c]ccc1)c1ccco1 + [H] | 4.887 |
| carboxymethyl | O=C(O)CC(c1ccccc1)c1ccco1 | O=C(O)CC(c1c[c]ccc1)c1ccco1 + [H] | 4.884 |
| cyclopropyl | c1ccc(C(c2ccco2)C2CC2)cc1 | [c]1cccc(C(c2ccco2)C2CC2)c1 + [H] | 4.869 |
| H | 2-benzylfuran (c1ccc(Cc2ccco2)cc1) | [c]1cccc(Cc2ccco2)c1 + [H] | 4.884 |
| ethynyl | C#CC(c1ccccc1)c1ccco1 | C#CC(c1c[c]ccc1)c1ccco1 + [H] | 4.866 |
| isopropyl | CC(C)C(c1ccccc1)c1ccco1 | CC(C)C(c1c[c]ccc1)c1ccco1 + [H] | 4.874 |